Electron affinities of radicals, computed (isolated molecules, 298.15 K, ±0.4 kcal/mol):

{"radical": "CC(Cl)C[CH]C=O", "anion": "CC(Cl)C[CH-]C=O", "electron_affinity_kcal_per_mol": 49.9}